## Effects of one substituent (calculated, isolated molecules, 298.15 K, ±2 kJ/mol)

### Bond dissociation enthalpy

| substituent | molecule | product | bond dissociation enthalpy (kJ/mol) |
| --- | --- | --- | --- |
| mercapto | CCCCS | [CH3] + [CH2]CCS | 374 |
| vinyl | C=CCCCC | [CH2]CCC=C + [CH3] | 374 |
| ethynyl | C#CCCCC | C#CCC[CH2] + [CH3] | 375 |
| carbamoyl | CCCCC(N)=O | [CH3] + [CH2]CCC(N)=O | 375 |
| cyano | CCCCC#N | [CH3] + [CH2]CCC#N | 376 |

| substituent | molecule | product | bond dissociation enthalpy (kJ/mol) |
| --- | --- | --- | --- |
| cyano | CC(CCC#N)OP(=O)(O)O | [CH2]C(C)OP(=O)(O)O + [CH2]C#N | 371 |
| hydroxy | CC(CCO)OP(=O)(O)O | [CH2]C(C)OP(=O)(O)O + [CH2]O | 389 |
| fluoro | CC(CCF)OP(=O)(O)O | [CH2]C(C)OP(=O)(O)O + [CH2]F | 397 |
| hydroxymethyl | CC(CCCO)OP(=O)(O)O | [CH2]C(C)OP(=O)(O)O + [CH2]CO | 403 |
| methylsulfonyl | CC(CCS(C)(=O)=O)OP(=O)(O)O | [CH2]C(C)OP(=O)(O)O + [CH2]S(C)(=O)=O | 414 |

### Deprotonation enthalpy

| substituent | molecule | product | deprotonation enthalpy (kJ/mol) |
| --- | --- | --- | --- |
| dihydroxyboryl | COc1ccc(CC(=O)NCB(O)O)cc1 | COc1ccc([CH-]C(=O)NCB(O)O)cc1 | 1485 |
| acetyl | COc1ccc(CC(=O)NCC(C)=O)cc1 | COc1ccc([CH-]C(=O)NCC(C)=O)cc1 | 1488 |
| acetamido | COc1ccc(CC(=O)NCNC(C)=O)cc1 | COc1ccc([CH-]C(=O)NCNC(C)=O)cc1 | 1489 |
| cyclopropyl | COc1ccc(CC(=O)NCC2CC2)cc1 | COc1ccc([CH-]C(=O)NCC2CC2)cc1 | 1511 |
| H | CNC(=O)Cc1ccc(OC)cc1 | CNC(=O)[CH-]c1ccc(OC)cc1 | 1516 |